Calculated electron affinities of radicals (isolated molecules, 298.15 K, ±1.8 kJ/mol)

radical: anion, electron affinity (kJ/mol)
[C]#Cc1cnco1: [C-]#Cc1cnco1, 330